Bond lengths and angles of Cc1nnnc(C(F)(F)F)c1[C@@](C)(CC=O)C[C@](C)(CNO)NO (calculated, isolated molecules, atoms numbered as in the SMILES, hydrogens last):

| bond | length (Å) |
| --- | --- |
| C1-C2 | 1.504 |
| C2:N3 | 1.339 |
| N3:N4 | 1.314 |
| N4:N5 | 1.307 |
| N5:C6 | 1.336 |
| C6-C7 | 1.527 |
| C7-F8 | 1.324 |
| C7-F9 | 1.342 |
| C7-F10 | 1.333 |
| C6:C11 | 1.401 |
| C11-C12 | 1.543 |
| C12-C13 | 1.543 |
| C12-C14 | 1.542 |
| C14-C15 | 1.506 |
| C15=O16 | 1.207 |
| C12-C17 | 1.555 |
| C17-C18 | 1.540 |
| C18-C19 | 1.528 |
| C18-C20 | 1.533 |
| C20-N21 | 1.462 |
| N21-O22 | 1.441 |
| C18-N23 | 1.479 |
| N23-O24 | 1.442 |
| C11:C2 | 1.410 |

| angle | value (degrees) |
| --- | --- |
| C1-C2-N3 | 111.1 |
| C1-C2-C11 | 126.8 |
| N3-C2-C11 | 122.1 |
| C2-N3-N4 | 121.1 |
| N3-N4-N5 | 118.9 |
| N4-N5-C6 | 120.8 |
| N5-C6-C7 | 109.3 |
| N5-C6-C11 | 122.9 |
| C7-C6-C11 | 127.8 |
| C6-C7-F8 | 110.4 |
| C6-C7-F9 | 111.6 |
| C6-C7-F10 | 112.8 |
| F8-C7-F9 | 106.4 |
| F8-C7-F10 | 107.5 |